**Vibrations of CC(=O)C1(C(=O)N[C@@]23CCCC[C@H]2CCN[C@H](C)C3)CC1, C17H28N2O2 (computed, gas phase, harmonic)**

Vibrational wavenumbers, cm⁻¹: 24, 31, 66, 70, 74, 80, 118, 146, 161, 177, 206, 223, 243, 244, 266, 284, 299, 310, 324, 332, 349, 350, 370, 407, 411, 433, 469, 491, 500, 509, 524, 589, 603, 618, 640, 707, 724, 771, 783, 788, 806, 818, 832, 854, 857, 886, 893, 902, 918, 944, 960, 968, 980, 988, 994, 1005, 1034, 1042, 1045, 1056, 1068, 1077, 1099, 1104, 1115, 1132, 1145, 1145, 1149, 1175, 1187, 1195, 1215, 1224, 1241, 1254, 1259, 1287, 1304, 1309, 1318, 1327, 1340, 1350, 1367, 1370, 1377, 1382, 1387, 1393, 1398, 1401, 1405, 1411, 1413, 1436, 1452, 1464, 1482, 1484, 1486, 1487, 1490, 1492, 1496, 1501, 1502, 1507, 1509, 1518, 1596, 1700, 1736, 2935, 2966, 3006, 3016, 3017, 3020, 3025, 3029, 3031, 3036, 3052, 3057, 3063, 3073, 3074, 3078, 3097, 3103, 3103, 3124, 3130, 3158, 3163, 3168, 3254, 3266, 3509, 3523
Zero-point energy: 274.8 kcal/mol
Entropy at 298.15 K (vibrations below 60 cm^-1 counted as 60): 607.7 J/(mol K)
Rotational constants (GHz): 0.386, 0.259, 0.226